Geometry (computed, gas phase, Å, at the energy minimum):

N#C[C@H]1CC[C@@H](C=O)CC1, C8H11NO:

Rotational constants (GHz): 2.248, 0.889, 0.852

21
N#C[C@H]1CC[C@@H](C=O)CC1 C8H11NO
N -0.27 -0.76 -3.19
C -0.74 -0.79 -2.14
C -1.30 -0.82 -0.78
C -0.37 -1.60 0.16
C 0.95 -0.86 0.37
C 0.70 0.56 0.88
C 2.02 1.25 1.12
O 2.31 2.34 0.69
C -0.21 1.34 -0.05
C -1.52 0.60 -0.26
H -2.26 -1.34 -0.85
H -0.88 -1.71 1.12
H -0.19 -2.60 -0.24
H 1.49 -0.81 -0.58
H 1.58 -1.42 1.07
H 0.23 0.47 1.87
H 2.74 0.68 1.75
H -0.39 2.33 0.35
H 0.30 1.48 -1.01
H -2.07 0.53 0.68
H -2.16 1.15 -0.96

N#C[C@H]1CC[C@H](Cl)CC1, C7H10ClN:

Rotational constants (GHz): 2.942, 0.903, 0.855

19
N#C[C@H]1CC[C@H](Cl)CC1 C7H10ClN
N 0.69 -0.89 -2.92
C 0.88 -0.27 -1.96
C 1.08 0.49 -0.72
C -0.14 1.38 -0.46
C -1.38 0.55 -0.15
C -1.16 -0.42 0.99
Cl -0.97 0.48 2.54
C 0.07 -1.29 0.75
C 1.31 -0.47 0.45
H 1.96 1.12 -0.87
H 0.09 2.02 0.40
H -0.33 2.03 -1.31
H -2.23 1.20 0.08
H -1.65 -0.04 -1.03
H -2.04 -1.04 1.14
H 0.24 -1.93 1.62
H -0.15 -1.94 -0.10
H 2.16 -1.12 0.24
H 1.58 0.14 1.32

N#C[C@H]1CC[C@@H](N)CC1, C7H12N2:

Rotational constants (GHz): 2.589, 1.177, 1.156

21
N#C[C@H]1CC[C@@H](N)CC1 C7H12N2
N -2.63 -1.89 0.38
C -1.98 -1.02 0.78
C -1.14 0.08 1.26
C 0.28 -0.43 1.58
C 1.01 -0.88 0.32
C 1.07 0.23 -0.72
N 1.82 -0.25 -1.88
C -0.34 0.73 -1.04
C -1.08 1.20 0.21
H -1.60 0.46 2.17
H 0.22 -1.24 2.30
H 0.82 0.39 2.05
H 0.50 -1.74 -0.11
H 2.02 -1.19 0.56
H 1.64 1.07 -0.30
H 1.33 -1.03 -2.30
H 1.87 0.47 -2.59
H -0.90 -0.08 -1.52
H -0.28 1.55 -1.77
H -2.08 1.53 -0.04
H -0.55 2.04 0.66